**Conformers, calculated (gas phase, atoms numbered as in the SMILES, hydrogens last, machine-learned potential, ±0.004 eV)**

COC(=O)[C@H]1C[C@@H](O)C(=O)O1:

conformer	shape	relative energy (eV)
1	C1-O2-C3-O4 1°; O2-C3-C5-C6 112°; C6-C7-O8-H19 60°; hydrogen bond O8-H···O4 1.96 Å	0.000
2	C1-O2-C3-O4 1°; O2-C3-C5-C6 -86°; C6-C7-O8-H19 146°	0.002
3	C1-O2-C3-O4 1°; O2-C3-C5-C6 86°; C6-C7-O8-H19 145°	0.009
4	C1-O2-C3-O4 -1°; O2-C3-C5-C6 -146°; C6-C7-O8-H19 145°	0.033
5	C1-O2-C3-O4 -2°; O2-C3-C5-C6 -115°; C6-C7-O8-H19 166°	0.035

COC(=O)[C@H]1C[C@H](O)OC1=O:

conformer	shape	relative energy (eV)
1	C1-O2-C3-O4 -3°; O2-C3-C5-C6 152°; C6-C7-O8-H19 -175°	0.000
2	C1-O2-C3-O4 3°; O2-C3-C5-C6 -55°; C6-C7-O8-H19 -174°	0.046
3	C1-O2-C3-O4 -3°; O2-C3-C5-C6 155°; C6-C7-O8-H19 173°	0.055

COC(=O)[C@H]1C[C@@H](O)OC1=O:

conformer	shape	relative energy (eV)
1	C1-O2-C3-O4 -3°; O2-C3-C5-C6 147°; C6-C7-O8-H19 40°; hydrogen bond O8-H···O4 1.91 Å	0.000
2	C1-O2-C3-O4 2°; O2-C3-C5-C6 -55°; C6-C7-O8-H19 48°	0.132
3	C1-O2-C3-O4 -1°; O2-C3-C5-C6 -127°; C6-C7-O8-H19 172°	0.170
4	C1-O2-C3-O4 1°; O2-C3-C5-C6 63°; C6-C7-O8-H19 167°	0.200

COC(=O)[C@H]1C[C@H](OC)C(=O)O1:

conformer	shape	relative energy (eV)
1	C1-O2-C3-O4 1°; O2-C3-C5-C6 97°; C6-C7-O8-C9 165°	0.000
2	C1-O2-C3-O4 1°; O2-C3-C5-C6 -85°; C6-C7-O8-C9 177°	0.039
3	C1-O2-C3-O4 1°; O2-C3-C5-C6 93°; C6-C7-O8-C9 176°	0.040
4	C1-O2-C3-O4 -2°; O2-C3-C5-C6 145°; C6-C7-O8-C9 176°	0.044

COC(=O)[C@H]1C[C@@H](OC)OC1=O:

conformer	shape	relative energy (eV)
1	C1-O2-C3-O4 -1°; O2-C3-C5-C6 -124°; C6-C7-O8-C9 178°	0.000
2	C1-O2-C3-O4 -4°; O2-C3-C5-C6 152°; C6-C7-O8-C9 -176°	0.003
3	C1-O2-C3-O4 1°; O2-C3-C5-C6 61°; C6-C7-O8-C9 176°	0.029
4	C1-O2-C3-O4 2°; O2-C3-C5-C6 -55°; C6-C7-O8-C9 -175°	0.035
5	C1-O2-C3-O4 -2°; O2-C3-C5-C6 -147°; C6-C7-O8-C9 -75°	0.121

COC(=O)[C@H]1C[C@H](S(C)(=O)=O)C(=O)O1:

conformer	shape	relative energy (eV)
1	C1-O2-C3-O4 1°; O2-C3-C5-C6 100°; C6-C7-S8-C9 -180°	0.000
2	C1-O2-C3-O4 1°; O2-C3-C5-C6 89°; C6-C7-S8-C9 -177°	0.030
3	C1-O2-C3-O4 1°; O2-C3-C5-C6 -85°; C6-C7-S8-C9 -177°	0.044